Calculated enthalpies of homolysis (isolated molecules, 298.15 K, some bonds left out, machine-learned potential, ±0.02 eV)

O=C(O)CCP(=O)(O)O:

| bond | radicals formed | enthalpy of homolysis (eV) |
| --- | --- | --- |
| C-O | O=[C]CCP(=O)(O)O + [OH] (hydroxyl radical) | 4.811 |
| C-C | O=[C]O + [CH2]CP(=O)(O)O | 4.081 |
| C-C | [CH2]C(=O)O + [CH2]P(=O)(O)O | 3.822 |
| C-P | [CH2]CC(=O)O + O=[P](O)O | 4.067 |
| O-P | O=C(O)CC[P](=O)O + [OH] (hydroxyl radical) | 5.280 |
| O-H | [O]C(=O)CCP(=O)(O)O + [H] (hydrogen atom) | 4.843 |
| C-H | O=C(O)[CH]CP(=O)(O)O + [H] (hydrogen atom) | 4.040 |
| C-H | O=C(O)C[CH]P(=O)(O)O + [H] (hydrogen atom) | 4.293 |
| O-H | [O]P(=O)(O)CCC(=O)O + [H] (hydrogen atom) | 4.973 |

CC(=O)Nc1ccccc1 (acetamidobenzene):

| bond | radicals formed | enthalpy of homolysis (eV) |
| --- | --- | --- |
| C-C | [CH3] (methyl radical) + O=[C]Nc1ccccc1 | 3.805 |
| C-N | C[C]=O (acetyl radical) + [NH]c1ccccc1 | 3.592 |
| C-N | CC([NH])=O + [c]1ccccc1 (phenyl radical) | 4.747 |
| C-H | [CH2]C(=O)Nc1ccccc1 + [H] (hydrogen atom) | 4.246 |
| N-H | CC(=O)[N]c1ccccc1 + [H] (hydrogen atom) | 4.171 |
| C-H | CC(=O)Nc1[c]cccc1 + [H] (hydrogen atom) | 4.895 |
| C-H | CC(=O)Nc1c[c]ccc1 + [H] (hydrogen atom) | 4.881 |
| C-H | CC(=O)Nc1cc[c]cc1 + [H] (hydrogen atom) | 4.918 |

CC(C)COC(=O)NCC(C)(C)C:

| bond | radicals formed | enthalpy of homolysis (eV) |
| --- | --- | --- |
| C-C | [CH3] (methyl radical) + C[CH]COC(=O)NCC(C)(C)C | 3.876 |
| C-C | C[CH]C (isopropyl radical) + [CH2]OC(=O)NCC(C)(C)C | 3.830 |
| C-O | [CH2]C(C)C + CC(C)(C)CNC([O])=O | 3.901 |
| C-O | CC(C)C[O] + CC(C)(C)CN[C]=O | 4.311 |
| C-N | CC(C)CO[C]=O + CC(C)(C)C[NH] | 4.408 |
| C-N | CC(C)COC([NH])=O + [CH2]C(C)(C)C | 4.237 |
| C-C | [CH2]NC(=O)OCC(C)C + C[C](C)C (tert-butyl radical) | 3.557 |
| C-C | C[C](C)CNC(=O)OCC(C)C + [CH3] (methyl radical) | 3.833 |
| C-H | [CH2]C(C)COC(=O)NCC(C)(C)C + [H] (hydrogen atom) | 4.414 |
| C-H | C[C](C)COC(=O)NCC(C)(C)C + [H] (hydrogen atom) | 4.221 |
| C-H | CC(C)[CH]OC(=O)NCC(C)(C)C + [H] (hydrogen atom) | 4.269 |
| N-H | CC(C)COC(=O)[N]CC(C)(C)C + [H] (hydrogen atom) | 4.652 |
| C-H | CC(C)COC(=O)N[CH]C(C)(C)C + [H] (hydrogen atom) | 4.155 |
| C-H | [CH2]C(C)(C)CNC(=O)OCC(C)C + [H] (hydrogen atom) | 4.444 |

CC(=O)Oc1ccc(O)cc1:

| bond | radicals formed | enthalpy of homolysis (eV) |
| --- | --- | --- |
| C-C | [CH3] (methyl radical) + O=[C]Oc1ccc(O)cc1 | 4.061 |
| C-O | C[C]=O (acetyl radical) + [O]c1ccc(O)cc1 | 3.151 |
| C-O | CC([O])=O + Oc1cc[c]cc1 | 4.343 |
| C-O | CC(=O)Oc1cc[c]cc1 + [OH] (hydroxyl radical) | 4.829 |
| C-H | [CH2]C(=O)Oc1ccc(O)cc1 + [H] (hydrogen atom) | 4.272 |
| C-H | CC(=O)Oc1[c]cc(O)cc1 + [H] (hydrogen atom) | 4.933 |
| C-H | CC(=O)Oc1c[c]c(O)cc1 + [H] (hydrogen atom) | 4.920 |
| O-H | CC(=O)Oc1ccc([O])cc1 + [H] (hydrogen atom) | 3.738 |

CCc1ncc(OC)cn1:

| bond | radicals formed | enthalpy of homolysis (eV) |
| --- | --- | --- |
| C-C | [CH3] (methyl radical) + [CH2]c1ncc(OC)cn1 | 3.445 |
| C-C | [CH2]C (ethyl radical) + COc1cn[c]nc1 | 4.429 |
| C-O | CCc1nc[c]cn1 + C[O] (methoxy radical) | 4.406 |
| C-O | CCc1ncc([O])cn1 + [CH3] (methyl radical) | 2.847 |
| C-H | [CH2]Cc1ncc(OC)cn1 + [H] (hydrogen atom) | 4.420 |
| C-H | C[CH]c1ncc(OC)cn1 + [H] (hydrogen atom) | 3.813 |
| C-H | CCc1n[c]c(OC)cn1 + [H] (hydrogen atom) | 4.534 |
| C-H | [CH2]Oc1cnc(CC)nc1 + [H] (hydrogen atom) | 4.255 |

CSc1nc(C(N)=O)cc(N(C)C)n1:

| bond | radicals formed | enthalpy of homolysis (eV) |
| --- | --- | --- |
| C-S | [CH3] (methyl radical) + CN(C)c1cc(C(N)=O)nc([S])n1 | 3.331 |
| C-S | C[S] + CN(C)c1cc(C(N)=O)n[c]n1 | 3.730 |
| C-C | CSc1n[c]cc(N(C)C)n1 + N[C]=O | 4.334 |
| C-N | CSc1nc([C]=O)cc(N(C)C)n1 + [NH2] (amino radical) | 4.583 |
| C-N | CSc1n[c]cc(C(N)=O)n1 + C[N]C | 4.393 |
| C-N | C[N]c1cc(C(N)=O)nc(SC)n1 + [CH3] (methyl radical) | 3.493 |
| C-H | [CH2]Sc1nc(C(N)=O)cc(N(C)C)n1 + [H] (hydrogen atom) | 4.109 |
| N-H | CSc1nc(C([NH])=O)cc(N(C)C)n1 + [H] (hydrogen atom) | 5.052 |
| C-H | CSc1nc(C(N)=O)[c]c(N(C)C)n1 + [H] (hydrogen atom) | 5.007 |
| C-H | [CH2]N(C)c1cc(C(N)=O)nc(SC)n1 + [H] (hydrogen atom) | 3.975 |

COc1ccc(N2C=CCC2)cc1:

| bond | radicals formed | enthalpy of homolysis (eV) |
| --- | --- | --- |
| C-O | [CH3] (methyl radical) + [O]c1ccc(N2C=CCC2)cc1 | 2.449 |
| C-O | C[O] (methoxy radical) + [c]1ccc(N2C=CCC2)cc1 | 4.390 |
| C-N | COc1cc[c]cc1 + C1=C[N]CC1 | 3.543 |
| C-H | [CH2]Oc1ccc(N2C=CCC2)cc1 + [H] (hydrogen atom) | 4.207 |
| C-H | COc1[c]cc(N2C=CCC2)cc1 + [H] (hydrogen atom) | 4.873 |
| C-H | COc1c[c]c(N2C=CCC2)cc1 + [H] (hydrogen atom) | 4.859 |
| C-H | COc1ccc(N2[C]=CCC2)cc1 + [H] (hydrogen atom) | 5.002 |
| C-H | COc1ccc(N2C=[C]CC2)cc1 + [H] (hydrogen atom) | 5.095 |
| C-H | COc1ccc(N2C=C[CH]C2)cc1 + [H] (hydrogen atom) | 3.439 |
| C-H | COc1ccc(N2[CH]CC=C2)cc1 + [H] (hydrogen atom) | 3.835 |

OCC(Br)C1CO1:

| bond | radicals formed | enthalpy of homolysis (eV) |
| --- | --- | --- |
| C-O | [OH] (hydroxyl radical) + [CH2]C(Br)C1CO1 | 4.081 |
| C-C | [CH2]O + Br[CH]C1CO1 | 3.734 |
| C-Br | OC[CH]C1CO1 + [Br] (bromine atom) | 3.037 |
| C-C | OC[CH]Br + [CH]1CO1 | 4.193 |
| O-H | [O]CC(Br)C1CO1 + [H] (hydrogen atom) | 4.656 |
| C-H | OC[C](Br)C1CO1 + [H] (hydrogen atom) | 4.215 |
| C-H | OCC(Br)[C]1CO1 + [H] (hydrogen atom) | 4.378 |
| C-H | OCC(Br)C1[CH]O1 + [H] (hydrogen atom) | 4.522 |